## Reaction enthalpies from bond strengths, calculated (gas phase, 298.15 K, bond dissociation enthalpies in kJ/mol, from a machine-learned potential, ±1.9 kJ/mol)

COC1=CCC1 + C -> COC + C1=CCC1
Broken: O-C in COC1=CCC1 442.3, C-H in C 438.0
Formed: O-C in COC 349.5, C-H in C1=CCC1 466.6
ΔH = 880.3 - 816.1 = 64.2 kJ/mol

COCC1=CCC1 + O -> COCC1=CC(O)C1 + [H][H]
Broken: C-H in COCC1=CCC1 381.2, O-H in O 496.4
Formed: C-O in COCC1=CC(O)C1 365.9, H-H in [H][H] 435.4
ΔH = 877.6 - 801.3 = 76.3 kJ/mol

COCC1C=CC1 + Br -> CBr + OCC1C=CC1
Broken: C-O in COCC1C=CC1 350.9, Br-H in Br 364.7
Formed: C-Br in CBr 293.5, O-H in OCC1C=CC1 441.8
ΔH = 715.6 - 735.3 = -19.7 kJ/mol

COc1ccc(C2=CC(C(C)C)C2)cc1 + BrBr -> CC(C)C1C=C(Br)C1 + COc1ccc(Br)cc1
Broken: C-C in COc1ccc(C2=CC(C(C)C)C2)cc1 507.6, Br-Br in BrBr 192.5
Formed: C-Br in CC(C)C1C=C(Br)C1 350.6, C-Br in COc1ccc(Br)cc1 346.6
ΔH = 700.1 - 697.2 = 2.9 kJ/mol